# Bond lengths and angles, computed (isolated molecules, atoms numbered as in the SMILES, hydrogens last)

## CS/N=C\C=C/P(C)C

| bond | length (Å) |
| --- | --- |
| C1-S2 | 1.791 |
| S2-N3 | 1.688 |
| N3=C4 | 1.287 |
| C4-C5 | 1.457 |
| C5=C6 | 1.346 |
| C6-P7 | 1.822 |
| P7-C8 | 1.838 |
| P7-C9 | 1.839 |

| angle | value (degrees) |
| --- | --- |
| C1-S2-N3 | 97.1 |
| S2-N3-C4 | 120.1 |
| N3-C4-C5 | 126.9 |
| C4-C5-C6 | 124.2 |
| C5-C6-P7 | 125.5 |
| C6-P7-C8 | 97.9 |
| C6-P7-C9 | 97.8 |
| C8-P7-C9 | 98.7 |

## CS/N=C\C=C\P(C)C

| bond | length (Å) |
| --- | --- |
| C1-S2 | 1.790 |
| S2-N3 | 1.689 |
| N3=C4 | 1.286 |
| C4-C5 | 1.453 |
| C5=C6 | 1.345 |
| C6-P7 | 1.803 |
| P7-C8 | 1.839 |
| P7-C9 | 1.832 |

| angle | value (degrees) |
| --- | --- |
| C1-S2-N3 | 97.2 |
| S2-N3-C4 | 119.3 |
| N3-C4-C5 | 127.8 |
| C4-C5-C6 | 121.7 |
| C5-C6-P7 | 126.9 |
| C6-P7-C8 | 99.0 |
| C6-P7-C9 | 101.4 |
| C8-P7-C9 | 100.1 |

## CS/N=C\C=C/[N+](=O)[O-]

| bond | length (Å) |
| --- | --- |
| C1-S2 | 1.790 |
| S2-N3 | 1.678 |
| N3=C4 | 1.290 |
| C4-C5 | 1.456 |
| C5=C6 | 1.339 |
| C6-N7 | 1.451 |
| N7=O8 | 1.225 |
| N7-O9 | 1.223 |

| angle | value (degrees) |
| --- | --- |
| C1-S2-N3 | 97.6 |
| S2-N3-C4 | 121.3 |
| N3-C4-C5 | 124.5 |
| C4-C5-C6 | 130.0 |
| C5-C6-N7 | 125.5 |
| C6-N7-O8 | 115.3 |
| C6-N7-O9 | 119.7 |
| O8-N7-O9 | 125.0 |

## CS/N=C\C=C\[N+](=O)[O-]

| bond | length (Å) |
| --- | --- |
| C1-S2 | 1.790 |
| S2-N3 | 1.678 |
| N3=C4 | 1.287 |
| C4-C5 | 1.453 |
| C5=C6 | 1.334 |
| C6-N7 | 1.453 |
| N7=O8 | 1.222 |
| N7-O9 | 1.225 |

| angle | value (degrees) |
| --- | --- |
| C1-S2-N3 | 97.6 |
| S2-N3-C4 | 120.5 |
| N3-C4-C5 | 126.8 |
| C4-C5-C6 | 121.0 |
| C5-C6-N7 | 120.8 |
| C6-N7-O8 | 118.9 |
| C6-N7-O9 | 115.7 |
| O8-N7-O9 | 125.4 |

## CS/N=C/C=C/c1ccc(C(F)(F)F)cc1

| bond | length (Å) |
| --- | --- |
| C1-S2 | 1.789 |
| S2-N3 | 1.685 |
| N3=C4 | 1.287 |
| C4-C5 | 1.444 |
| C5=C6 | 1.346 |
| C6-C7 | 1.461 |
| C7:C8 | 1.398 |
| C8:C9 | 1.388 |
| C9:C10 | 1.388 |
| C10-C11 | 1.499 |
| C11-F12 | 1.338 |
| C11-F13 | 1.337 |
| C11-F14 | 1.342 |
| C10:C15 | 1.394 |
| C15:C16 | 1.384 |
| C16:C7 | 1.401 |

| angle | value (degrees) |
| --- | --- |
| C1-S2-N3 | 98.2 |
| S2-N3-C4 | 117.1 |
| N3-C4-C5 | 120.1 |
| C4-C5-C6 | 121.6 |
| C5-C6-C7 | 126.6 |
| C6-C7-C8 | 118.8 |
| C6-C7-C16 | 122.9 |
| C8-C7-C16 | 118.3 |
| C7-C8-C9 | 121.2 |
| C8-C9-C10 | 119.5 |
| C9-C10-C11 | 120.2 |
| C9-C10-C15 | 120.2 |
| C11-C10-C15 | 119.6 |
| C10-C11-F12 | 111.9 |